## Conformers (computed, isolated molecules, atoms numbered as in the SMILES, hydrogens last, ±0.1 kcal/mol)

### COC(=O)NC(=O)NOC(C)=O

| conformer | shape | ΔE (kcal/mol) |
| --- | --- | --- |
| 1 | C1-O2-C3-O4 -1°; O2-C3-N5-C6 -173°; C3-N5-C6-O7 165°; N5-C6-N8-O9 165°; C6-N8-O9-C10 -69°; hydrogen bond N8-H···O4 1.95 Å | 0.00 |
| 2 | C1-O2-C3-O4 0°; O2-C3-N5-C6 177°; C3-N5-C6-O7 -168°; N5-C6-N8-O9 -165°; C6-N8-O9-C10 -88°; hydrogen bond N8-H···O4 1.96 Å | 1.64 |
| 3 | C1-O2-C3-O4 0°; O2-C3-N5-C6 2°; C3-N5-C6-O7 169°; N5-C6-N8-O9 168°; C6-N8-O9-C10 -72° | 3.71 |
| 4 | C1-O2-C3-O4 0°; O2-C3-N5-C6 175°; C3-N5-C6-O7 -169°; N5-C6-N8-O9 -158°; C6-N8-O9-C10 -94°; hydrogen bond N8-H···O4 1.94 Å | 3.89 |

### COC(=O)NC(=O)NP(C)C

| conformer | shape | ΔE (kcal/mol) |
| --- | --- | --- |
| 1 | C1-O2-C3-O4 0°; O2-C3-N5-C6 180°; C3-N5-C6-O7 -180°; N5-C6-N8-P9 -180°; C6-N8-P9-C10 -51°; hydrogen bond N8-H···O4 1.92 Å | 0.00 |
| 2 | C1-O2-C3-O4 0°; O2-C3-N5-C6 -180°; C3-N5-C6-O7 179°; N5-C6-N8-P9 -175°; C6-N8-P9-C10 177°; hydrogen bond N8-H···O4 1.93 Å | 1.93 |
| 3 | C1-O2-C3-O4 0°; O2-C3-N5-C6 -2°; C3-N5-C6-O7 -179°; N5-C6-N8-P9 -179°; C6-N8-P9-C10 51° | 4.00 |

### COC(=O)NC(=O)NS(C)(=O)=O

| conformer | shape | ΔE (kcal/mol) |
| --- | --- | --- |
| 1 | C1-O2-C3-O4 0°; O2-C3-N5-C6 179°; C3-N5-C6-O7 -179°; N5-C6-N8-S9 -168°; C6-N8-S9-C10 -67°; hydrogen bond N8-H···O4 1.90 Å | 0.00 |
| 2 | C1-O2-C3-O4 0°; O2-C3-N5-C6 3°; C3-N5-C6-O7 176°; N5-C6-N8-S9 166°; C6-N8-S9-C10 67° | 3.81 |
| 3 | C1-O2-C3-O4 0°; O2-C3-N5-C6 -172°; C3-N5-C6-O7 5°; N5-C6-N8-S9 22°; C6-N8-S9-C10 69°; hydrogen bond N5-H···O11 1.97 Å | 5.59 |
| 4 | C1-O2-C3-O4 -1°; O2-C3-N5-C6 -10°; C3-N5-C6-O7 -4°; N5-C6-N8-S9 -20°; C6-N8-S9-C10 -69°; hydrogen bond N5-H···O11 1.98 Å | 5.82 |